Bonds broken and formed (computed, gas phase, 298.15 K, bond dissociation enthalpies in kJ/mol, from a machine-learned potential, ±2 kJ/mol)

C=CCNC(=O)C(C)N + CCl → C=CCNC(C)=O + CC(N)Cl: ΔH -21.6 kJ/mol
  broken: C-C in C=CCNC(=O)C(C)N 346.0, C-Cl in CCl 349.7
  formed: C-C in C=CCNC(C)=O 369.0, C-Cl in CC(N)Cl 348.3